Computed forces (±9 kJ/mol/nm), one bond to hydrogen stretched or pressed. Atoms in the order of the SMILES, hydrogens last

molecule	bond	relaxed length (nm)	length (nm)	force on H, away from its neighbour (kJ/mol/nm)	energy above the relaxed shape (kJ/mol)
C=C(C)C#CCC1CC1	C3–H12	0.1089	0.1002	3597	14.5
CN(C)c1cc([N+](=O)[O-])[nH]n1	C5–H18	0.1073	0.0944	6739	38.2
CC(=O)C[C@@H]1C[C@H]1/C=C/C(=O)O	C1–H15	0.1086	0.1195	-2648	16.0
[SiH3]/C=C\C=C/Cl	Si1–H9	0.1476	0.1299	4697	36.3
CC(=O)CCC(=N)Cc1ccccc1	C4–H18	0.1089	0.1197	-2548	15.2
NC(=O)CC[C@@H](Br)CF	C8–H18	0.1087	0.1413	-4339	96.0
C#CBCC(=O)OC	C1–H9	0.1064	0.0936	7047	39.6
CN(C)C(=O)C[C@@H]1CO1	C3–H15	0.1089	0.0959	6111	34.8